Computed geometry and vibrations of CC(=O)NCN(C=O)COC(F)(F)F, C6H9F3N2O3 (isolated molecules, Å, at the energy minimum)

23
C6H9F3N2O3
H 1.910 1.269 -0.415
H 3.425 -1.733 0.327
H -1.521 -0.294 1.343
H 0.630 2.520 1.136
N 1.473 0.803 0.359
H 3.321 -0.427 -0.875
C 2.753 -1.157 -0.303
C 0.393 1.467 1.034
C -1.771 -1.881 -0.726
O -0.371 3.187 -0.965
F -1.738 -2.553 0.424
H -2.691 0.406 0.173
C 1.697 -0.529 0.564
O -1.151 -0.695 -0.655
H 0.276 1.005 2.009
F -3.065 -1.752 -1.056
H -2.081 2.112 -1.175
C -1.121 2.285 -0.669
C -1.644 0.192 0.379
H 2.262 -1.845 -0.989
N -0.881 1.385 0.337
O 1.073 -1.160 1.399
F -1.178 -2.605 -1.657

Frequencies (harmonic, cm-1): 27, 32, 33, 47, 60, 92, 106, 138, 180, 207, 283, 306, 388, 405, 418, 441, 456, 470, 564, 615, 623, 626, 652, 677, 729, 864, 899, 925, 1007, 1032, 1036, 1055, 1062, 1086, 1130, 1192, 1250, 1261, 1265, 1283, 1318, 1364, 1406, 1422, 1429, 1453, 1457, 1474, 1480, 1494, 1521, 1549, 1753, 1768, 3005, 3058, 3080, 3115, 3140, 3156, 3157, 3178, 3654
Zero-point energy: 4.609 eV
Entropy at 298.15 K (vibrations below 60 cm^-1 counted as 60): 512.5 J/(mol K)
Rotational constants (GHz): 0.816, 0.550, 0.394